**Bond dissociation enthalpy by substituent, computed (gas phase, 298.15 K, machine-learned potential, ±1.9 kJ/mol)**

| substituent | molecule | product | bond dissociation enthalpy (kJ/mol) |
| --- | --- | --- | --- |
| chloro | NCc1ccc(Cl)[nH]1 | NCC1=CC=C(Cl)[N]1 + [H] | 369.7 |
| acetoxy | CC(=O)Oc1ccc(CN)[nH]1 | CC(=O)OC1=CC=C(CN)[N]1 + [H] | 361.6 |
| tert-butyl | CC(C)(C)c1ccc(CN)[nH]1 | CC(C)(C)C1=CC=C(CN)[N]1 + [H] | 378.4 |
| dimethylamino | CN(C)c1ccc(CN)[nH]1 | CN(C)C1=CC=C(CN)[N]1 + [H] | 317.3 |
| aminomethyl | NCc1ccc(CN)[nH]1 | NCC1=CC=C(CN)[N]1 + [H] | 384.6 |